Bond strengths (computed, gas phase, 298.15 K, from a machine-learned potential, ±0.5 kcal/mol)

CCC=C=CSC:

{"bond": "C-H", "radicals_formed": "[CH2]CC=C=CSC + hydrogen atom ([H])", "bond_dissociation_enthalpy_kcal_per_mol": 101.7}
{"bond": "C-H", "radicals_formed": "[CH2]SC=C=CCC + hydrogen atom ([H])", "bond_dissociation_enthalpy_kcal_per_mol": 94.0}
{"bond": "C-H", "radicals_formed": "CCC=C=[C]SC + hydrogen atom ([H])", "bond_dissociation_enthalpy_kcal_per_mol": 89.0}
{"bond": "C-H", "radicals_formed": "C[CH]C=C=CSC + hydrogen atom ([H])", "bond_dissociation_enthalpy_kcal_per_mol": 85.3}
{"bond": "C-H", "radicals_formed": "CC[C]=C=CSC + hydrogen atom ([H])", "bond_dissociation_enthalpy_kcal_per_mol": 84.2}
{"bond": "C-C", "radicals_formed": "methyl radical ([CH3]) + [CH2]C=C=CSC", "bond_dissociation_enthalpy_kcal_per_mol": 76.7}
{"bond": "C-C", "radicals_formed": "ethyl radical ([CH2]C) + [CH]=C=CSC", "bond_dissociation_enthalpy_kcal_per_mol": 75.2}
{"bond": "C-S", "radicals_formed": "CCC=C=C[S] + methyl radical ([CH3])", "bond_dissociation_enthalpy_kcal_per_mol": 68.3}
{"bond": "C-S", "radicals_formed": "[CH]=C=CCC + C[S]", "bond_dissociation_enthalpy_kcal_per_mol": 64.5}

CCC=C=C[SiH3]:

{"bond": "C-H", "radicals_formed": "[CH2]CC=C=C[SiH3] + hydrogen atom ([H])", "bond_dissociation_enthalpy_kcal_per_mol": 102.3}
{"bond": "Si-H", "radicals_formed": "CCC=C=C[SiH2] + hydrogen atom ([H])", "bond_dissociation_enthalpy_kcal_per_mol": 90.4}
{"bond": "C-H", "radicals_formed": "CC[C]=C=C[SiH3] + hydrogen atom ([H])", "bond_dissociation_enthalpy_kcal_per_mol": 88.5}
{"bond": "C-H", "radicals_formed": "C[CH]C=C=C[SiH3] + hydrogen atom ([H])", "bond_dissociation_enthalpy_kcal_per_mol": 86.2}
{"bond": "C-H", "radicals_formed": "CCC=C=[C][SiH3] + hydrogen atom ([H])", "bond_dissociation_enthalpy_kcal_per_mol": 82.9}
{"bond": "C-C", "radicals_formed": "ethyl radical ([CH2]C) + [CH]=C=C[SiH3]", "bond_dissociation_enthalpy_kcal_per_mol": 79.9}
{"bond": "C-Si", "radicals_formed": "[CH]=C=CCC + [SiH3]", "bond_dissociation_enthalpy_kcal_per_mol": 78.6}
{"bond": "C-C", "radicals_formed": "methyl radical ([CH3]) + [CH2]C=C=C[SiH3]", "bond_dissociation_enthalpy_kcal_per_mol": 77.1}

CCC=C=Cc1ccc(C)cc1:

{"bond": "C-H", "radicals_formed": "CCC=C=Cc1[c]cc(C)cc1 + hydrogen atom ([H])", "bond_dissociation_enthalpy_kcal_per_mol": 112.8}
{"bond": "C-H", "radicals_formed": "CCC=C=Cc1c[c]c(C)cc1 + hydrogen atom ([H])", "bond_dissociation_enthalpy_kcal_per_mol": 112.5}
{"bond": "C-C", "radicals_formed": "CCC=C=Cc1cc[c]cc1 + methyl radical ([CH3])", "bond_dissociation_enthalpy_kcal_per_mol": 103.5}
{"bond": "C-H", "radicals_formed": "[CH2]CC=C=Cc1ccc(C)cc1 + hydrogen atom ([H])", "bond_dissociation_enthalpy_kcal_per_mol": 101.9}
{"bond": "C-C", "radicals_formed": "[CH]=C=CCC + Cc1cc[c]cc1", "bond_dissociation_enthalpy_kcal_per_mol": 96.1}
{"bond": "C-H", "radicals_formed": "[CH2]c1ccc(C=C=CCC)cc1 + hydrogen atom ([H])", "bond_dissociation_enthalpy_kcal_per_mol": 88.1}
{"bond": "C-H", "radicals_formed": "CCC=C=[C]c1ccc(C)cc1 + hydrogen atom ([H])", "bond_dissociation_enthalpy_kcal_per_mol": 86.5}
{"bond": "C-H", "radicals_formed": "C[CH]C=C=Cc1ccc(C)cc1 + hydrogen atom ([H])", "bond_dissociation_enthalpy_kcal_per_mol": 86.3}
{"bond": "C-H", "radicals_formed": "CC[C]=C=Cc1ccc(C)cc1 + hydrogen atom ([H])", "bond_dissociation_enthalpy_kcal_per_mol": 81.8}
{"bond": "C-C", "radicals_formed": "methyl radical ([CH3]) + [CH2]C=C=Cc1ccc(C)cc1", "bond_dissociation_enthalpy_kcal_per_mol": 77.6}
{"bond": "C-C", "radicals_formed": "ethyl radical ([CH2]C) + [CH]=C=Cc1ccc(C)cc1", "bond_dissociation_enthalpy_kcal_per_mol": 73.1}

CN(C)C=C=CB(O)O:

{"bond": "B-O", "radicals_formed": "CN(C)C=C=C[B]O + hydroxyl radical ([OH])", "bond_dissociation_enthalpy_kcal_per_mol": 150.4}
{"bond": "O-H", "radicals_formed": "CN(C)C=C=CB([O])O + hydrogen atom ([H])", "bond_dissociation_enthalpy_kcal_per_mol": 109.8}
{"bond": "C-B", "radicals_formed": "[CH]=C=CN(C)C + O[B]O", "bond_dissociation_enthalpy_kcal_per_mol": 92.7}
{"bond": "C-H", "radicals_formed": "[CH2]N(C)C=C=CB(O)O + hydrogen atom ([H])", "bond_dissociation_enthalpy_kcal_per_mol": 91.9}
{"bond": "C-H", "radicals_formed": "CN(C)[C]=C=CB(O)O + hydrogen atom ([H])", "bond_dissociation_enthalpy_kcal_per_mol": 87.4}
{"bond": "C-H", "radicals_formed": "CN(C)C=C=[C]B(O)O + hydrogen atom ([H])", "bond_dissociation_enthalpy_kcal_per_mol": 78.5}
{"bond": "C-N", "radicals_formed": "C[N]C + [CH]=C=CB(O)O", "bond_dissociation_enthalpy_kcal_per_mol": 70.4}
{"bond": "C-N", "radicals_formed": "methyl radical ([CH3]) + C[N]C=C=CB(O)O", "bond_dissociation_enthalpy_kcal_per_mol": 69.7}